Calculated positions (Å), a relaxed molecule. Atoms in no particular order

{"atoms": ["O", "C", "H", "H", "O", "H", "O", "H", "H", "H", "C", "C", "C", "H", "O", "H", "H", "H", "C", "O", "H", "C", "H", "H", "H", "C", "C"],
 "positions": [[1.93, -0.425, 0.682], [-0.13, 0.529, -0.039], [-0.484, -2.089, -2.265], [2.205, 1.927, 0.055], [-0.991, 1.372, 0.692], [0.986, -0.897, 2.967], [-0.1, -2.934, 0.593], [-2.807, 1.334, -0.325], [-1.459, -0.074, -1.568], [1.771, 2.791, -1.433], [0.021, -1.611, -1.424], [0.275, -0.308, 2.397], [-0.888, -0.57, -0.786], [0.927, -1.157, -1.818], [1.374, -3.493, -0.995], [-1.585, -1.049, -0.099], [0.785, 3.005, 0.031], [0.108, 0.659, 2.87], [0.403, -2.718, -0.481], [0.572, 1.227, -1.024], [1.553, -4.177, -0.338], [-1.996, 2.019, -0.073], [-1.584, 2.446, -0.987], [-0.686, -0.817, 2.35], [-2.389, 2.814, 0.554], [0.813, -0.097, 1.015], [1.378, 2.297, -0.549]]}

Bonds of each atom but hydrogen, with their lengths:
O1: C26 1.211
C2: O5 1.409, C13 1.530, O20 1.397, C26 1.547
O5: C2 1.409, C22 1.419
O7: C19 1.205
C11: H3 1.091, C13 1.522, H14 1.087, C19 1.504
C12: H6 1.085, H18 1.089, H24 1.088, C26 1.498
C13: C2 1.530, H9 1.088, C11 1.522, H16 1.090
O15: C19 1.344, H21 0.965
C19: O7 1.205, C11 1.504, O15 1.344
O20: C2 1.397, C27 1.421
C22: O5 1.419, H8 1.091, H23 1.090, H25 1.086
C26: O1 1.211, C2 1.547, C12 1.498
C27: H4 1.089, H10 1.086, H17 1.091, O20 1.421

Double bonds: O1=C26, O7=C19

SMILES: COC(CCC(=O)O)(OC)C(C)=O

Atoms in the order of the SMILES: C27, O20, C2, C13, C11, C19, O7, O15, O5, C22, C26, C12, O1